Computed electron affinities of radicals (gas phase, 298.15 K, machine-learned potential, ±0.5 kcal/mol)

radical: anion | electron affinity (kcal/mol)
CC(C)c1cnc([S])cn1: CC(C)c1cnc([S-])cn1 | 64.8
CCc1cnc(C([O])=O)cn1: CCc1cnc(C(=O)[O-])cn1 | 86.5
[CH2]C(=O)c1cnc(CC)cn1: [CH2-]C(=O)c1cnc(CC)cn1 | 50.5